# Isomers, calculated (gas phase, 298.15 K)

## C6H13O4P (±0.5 kcal/mol)

| isomer | relative enthalpy (kcal/mol) |
| --- | --- |
| C[C@H](CC1CC1)OP(=O)(O)O | 0.0 |
| C/C=C/COP(=O)(OC)OC | 21.0 |
| COP(OC)OCCC(C)=O | 51.0 |
| CP(C)C[C@H](O)[C@@H](O)C(=O)O | 60.7 |

## C7H8N4OS (±0.6 kcal/mol)

| isomer | relative enthalpy (kcal/mol) |
| --- | --- |
| NC(=O)NC(=S)Nc1ccncc1 | 0.0 |
| NC(=O)[C@H]1SCNc2ncncc21 | 9.1 |
| c1nnc(CCCc2csnn2)o1 | 59.1 |
| c1nc(CCCc2nnns2)co1 | 61.5 |
| C#Cn1nc(SCC(N)=O)nc1C | 64.6 |
| Cc1nc[nH]c1SCc1cnon1 | 74.7 |

## C10H10ClNO2 (±0.2 kcal/mol)

| isomer | relative enthalpy (kcal/mol) |
| --- | --- |
| CO[C@H]1NC(=O)[C@@H]1c1ccc(Cl)cc1 | 0.0 |
| CO[C@H]1NC(=O)[C@H]1c1ccc(Cl)cc1 | 0.3 |

## C7H11ClOS (±0.2 kcal/mol)

| isomer | relative enthalpy (kcal/mol) |
| --- | --- |
| C[S@](=O)[C@H]1CCC=C1CCl | 0.0 |
| C[S@](=O)[C@@H]1CCC=C1CCl | 0.0 |

## C9H13O2P (±0.2 kcal/mol)

| isomer | relative enthalpy (kcal/mol) |
| --- | --- |
| C#CC/C=C/C(=O)OCP(C)C | 0.0 |
| C#CC/C=C\C(=O)OCP(C)C | 2.1 |

## C9H17NS (±0.2 kcal/mol)

| isomer | relative enthalpy (kcal/mol) |
| --- | --- |
| C1CC[C@H]2CCN[C@@H]2CSC1 | 0.0 |
| C1CC[C@H]2CCN[C@H]2CSC1 | 0.4 |

## C14H26N2O2 (±0.3 kcal/mol)

| isomer | relative enthalpy (kcal/mol) |
| --- | --- |
| CC(C)(C)[C@H]1NCC[C@H]2CCCCC[C@]21[N+](=O)[O-] | 0.0 |
| CC(C)(C)[C@H]1NCC[C@H]2CCCCC[C@@]21[N+](=O)[O-] | 2.4 |
| CC(C)(C)[C@H]1NCC[C@@H]2CCCCC[C@@]21[N+](=O)[O-] | 2.9 |
| CC(C)(C)[C@H]1NCC[C@@H]2CCCCC[C@]21[N+](=O)[O-] | 3.7 |

## C7H6F3NO (±0.5 kcal/mol)

| isomer | relative enthalpy (kcal/mol) |
| --- | --- |
| Nc1ccccc1OC(F)(F)F | 0.0 |
| OCc1cccc(C(F)(F)F)n1 | 6.3 |
| OCc1cncc(C(F)(F)F)c1 | 10.6 |
| OCc1ccncc1C(F)(F)F | 10.7 |
| COc1cncc(C(F)(F)F)c1 | 16.8 |
| C=C(/C=C/CC#N)OC(F)(F)F | 32.2 |